Tautomeric equilibria (computed, gas phase, 298.15 K, machine-learned potential, ±0.017 eV)

tautomer A: tautomer B; ΔH (A to B) (eV); ΔG (A to B) (eV); B at equilibrium (%)
- C#CCC(=O)NCC: C#CC=C(O)NCC; 0.732; 0.751; <1
- C#CCC(=O)NCC: C#CCC(O)=NCC; 0.710; 0.722; <1
- C#CCC(=O)NCC#N: C#CCC(O)=NCC#N; 0.606; 0.621; <1
- C#CCC(=O)NCC#N: C#CC=C(O)NCC#N; 0.721; 0.738; <1